## Isomers of C13H15N3 (calculated, isolated molecules, 298.15 K, ±0.7 kcal/mol)

{"isomer": "CC(C)c1nccc(-c2ccc(N)cc2)n1", "relative_enthalpy_kcal_per_mol": 0.0}
{"isomer": "NCc1c2c(cc3cncnc13)CCCC2", "relative_enthalpy_kcal_per_mol": 2.9}
{"isomer": "Cc1cc(N(C)C)nc(-c2ccccc2)n1", "relative_enthalpy_kcal_per_mol": 4.4}
{"isomer": "CN(C)c1ccnc(Cc2ccccc2)n1", "relative_enthalpy_kcal_per_mol": 11.9}
{"isomer": "CN(C)c1ncc(Cc2ccccc2)cn1", "relative_enthalpy_kcal_per_mol": 14.1}
{"isomer": "CN(C)c1ncccc1-c1ccc(N)cc1", "relative_enthalpy_kcal_per_mol": 14.6}
{"isomer": "CC(C)[C@](N)(C#N)Cc1ccc(C#N)cc1", "relative_enthalpy_kcal_per_mol": 15.7}
{"isomer": "CN(C)c1cnc(Cc2ccccc2)cn1", "relative_enthalpy_kcal_per_mol": 21.6}
{"isomer": "C=Cc1ccccc1CCCc1nc[nH]n1", "relative_enthalpy_kcal_per_mol": 24.7}
{"isomer": "NCc1cccc(CCc2ccnnc2)c1", "relative_enthalpy_kcal_per_mol": 35.9}
{"isomer": "CN(C)c1ccc(Cc2ccccc2)nn1", "relative_enthalpy_kcal_per_mol": 39.0}
{"isomer": "C[C@H](c1ccc(N)cc1)n1ncc2c1CC2", "relative_enthalpy_kcal_per_mol": 60.5}